Calculated positions (Å), a relaxed molecule. Atoms in the order of the SMILES, hydrogens last

[SiH3]c1cccnc1CCl

Bonds of each atom but hydrogen, with their lengths:
Si1: C2 1.87, H10 1.47, H11 1.47, H12 1.48
C2: Si1 1.87, C3 1.39, C7 1.40
C3: C2 1.39, C4 1.38, H13 1.09
C4: C3 1.38, C5 1.39, H14 1.08
C5: C4 1.39, N6 1.33, H15 1.08
N6: C5 1.33, C7 1.34
C7: C2 1.40, N6 1.34, C8 1.51
C8: C7 1.51, Cl9 1.79, H16 1.08, H17 1.09
Cl9: C8 1.79

Aromatic bonds: C2:C3, C2:C7, C3:C4, C4:C5, C5:N6, N6:C7

Angles: Si1–C2–C3 119°, Si1–C2–C7 125°, C3–C2–C7 116°, C2–C3–C4 120°, C3–C4–C5 118°, C4–C5–N6 124°, C5–N6–C7 118°, C2–C7–N6 124°, C2–C7–C8 122°, N6–C7–C8 114°, C7–C8–Cl9 111°

17
[SiH3]c1cccnc1CCl
Si -1.64 -0.70 1.38
C -0.18 0.06 0.49
C 0.57 1.04 1.14
C 1.64 1.64 0.50
C 1.95 1.22 -0.79
N 1.27 0.28 -1.44
C 0.23 -0.28 -0.81
C -0.47 -1.35 -1.61
Cl -2.16 -0.88 -1.96
H -1.36 -0.57 2.82
H -1.79 -2.12 1.03
H -2.90 0.02 1.08
H 0.31 1.34 2.15
H 2.23 2.41 0.98
H 2.78 1.66 -1.33
H 0.04 -1.49 -2.55
H -0.53 -2.29 -1.06